# Calculated deprotonation enthalpies (isolated molecules, 298.15 K, ±0.6 kcal/mol)

## Cc1cc(N(C)C)ccc1B(O)O

ion formed: atom | deprotonation enthalpy (kcal/mol)
Cc1cc(N(C)C)ccc1B([O-])O: O | 354.5

## Cc1cc(N)c(NO)c(B(O)O)c1C(=O)O

Cc1cc(N)c(NO)c(B([O-])O)c1C(=O)O: O | 339.4
Cc1cc(N)c([N-]O)c(B(O)O)c1C(=O)O: N | 348.9
Cc1cc([NH-])c(NO)c(B(O)O)c1C(=O)O: N | 349.1
Cc1cc(N)c(N[O-])c(B(O)O)c1C(=O)O: O | 351.9

## Cc1cc(N)cc(NO)c1

Cc1cc(N)cc([N-]O)c1: N | 358.7
Cc1cc(N)cc(N[O-])c1: O | 360.9
Cc1cc([NH-])cc(NO)c1: N | 366.0